Heats of reaction (computed, gas phase, 298.15 K, ±2 to 5 kJ/mol)

reaction	type	heat of reaction (kJ/mol)	Gibbs energy of reaction (kJ/mol)
CC(C)(C)C1CC=CC(=O)C1 + ClCl (chlorine) ⇌ CC(C)(C)C1CC=CC(=O)C1Cl + Cl (hydrogen chloride)	chlorination of a saturated carbon	-112.4	-107.9
CC(C)(C)C1CC=CC(=O)C1 + C (methane) ⇌ CC(C)C (isobutane) + CC1CC=CC(=O)C1	exchange of groups with methane	9.7	1.2
C=CC(OC(=O)CS(C)(=O)=O)C(F)F + Cl (hydrogen chloride) ⇌ CC(Cl)C(OC(=O)CS(C)(=O)=O)C(F)F	addition of hydrogen chloride to the C=C bond	-76.2	-30.7
C=CC(OC(=O)CS(C)(=O)=O)C(F)F + O (water) ⇌ C=CC(O)C(F)F + CS(=O)(=O)CC(=O)O	hydrolysis of the C(=O)-O bond	6.4	-2.9
CCCOC=CC(F)F + Br (hydrogen bromide) ⇌ CCCOCC(Br)C(F)F	addition of hydrogen bromide to the C=C bond	-45.3	0.6
CCCOC=CC(F)F + [H][H] (hydrogen) ⇌ CCCOCCC(F)F	hydrogenation of the C=C bond	-112.0	-76.3
C#CCCC(=N)C(C)C + ClCl (chlorine) ⇌ C#CCCC(=N)C(C)CCl + Cl (hydrogen chloride)	chlorination of a saturated carbon	-119.5	-114.9
C#CCCC(=N)C(C)C + ClCl (chlorine) ⇌ C#CC(Cl)CC(=N)C(C)C + Cl (hydrogen chloride)	chlorination of a saturated carbon	-112.0	-108.0
O=[N+]([O-])N1CCN(c2ccccc2)CC1 + O[N+](=O)[O-] (nitric acid) ⇌ O=[N+]([O-])c1ccc(N2CCN([N+](=O)[O-])CC2)cc1 + O (water)	nitration of the aromatic ring with nitric acid	-136.7	-131.2
O=[N+]([O-])N1CCN(c2ccccc2)CC1 + ClCl (chlorine) ⇌ O=[N+]([O-])N1CCN(c2ccccc2)CC1Cl + Cl (hydrogen chloride)	chlorination of a saturated carbon	-117.7	-115.5
C#Cc1c[nH]c2cc(N(C)C)ccc12 + [H][H] (hydrogen) ⇌ C=Cc1c[nH]c2cc(N(C)C)ccc12	hydrogenation of the C#C bond to C=C	-167.2	-130.4
C#Cc1c[nH]c2cc(N(C)C)ccc12 + O[N+](=O)[O-] (nitric acid) ⇌ C#Cc1c[nH]c2cc(N(C)C)c([N+](=O)[O-])cc12 + O (water)	nitration of the aromatic ring with nitric acid	-108.9	-102.5
CC(=O)C[SiH2]Cc1ccco1 + [H][H] (hydrogen) ⇌ CC(O)C[SiH2]Cc1ccco1	hydrogenation of the C=O bond	-44.1	-5.4
CC(=O)C[SiH2]Cc1ccco1 + C (methane) ⇌ CC (ethane) + O=CC[SiH2]Cc1ccco1	exchange of groups with methane	43.1	39.3
NC(CCl)CCc1ccccc1 + O (water) ⇌ NC(CO)CCc1ccccc1 + Cl (hydrogen chloride)	exchange of chlorine for hydroxyl	23.5	26.5
NC(CCl)CCc1ccccc1 + O[N+](=O)[O-] (nitric acid) ⇌ NC(CCl)CCc1ccccc1[N+](=O)[O-] + O (water)	nitration of the aromatic ring with nitric acid	-122.0	-113.9
CCC12CNCCC1c1ccccc1C(C(C)(C)C)S2 + C (methane) ⇌ CC (ethane) + CC(C)(C)C1SC2(C)CNCCC2c2ccccc21	exchange of groups with methane	12.6	7.5
CCC12CNCCC1c1ccccc1C(C(C)(C)C)S2 + O[N+](=O)[O-] (nitric acid) ⇌ CCC12CNCCC1c1cccc([N+](=O)[O-])c1C(C(C)(C)C)S2 + O (water)	nitration of the aromatic ring with nitric acid	-102.9	-94.9
FC(F)COCC1CO1 + C (methane) ⇌ CC(F)F + COCC1CO1 (methoxymethyloxirane)	exchange of groups with methane	8.7	0.3
FC(F)COCC1CO1 + ClCl (chlorine) ⇌ FC(F)COCC1(Cl)CO1 + Cl (hydrogen chloride)	chlorination of a saturated carbon	-131.4	-127.2
O=Cc1ncnc(S)n1 + NO (hydroxylamine) ⇌ ON=Cc1ncnc(S)n1 + O (water)	oxime formation	-68.8	-59.1
O=Cc1ncnc(S)n1 + CN (methylamine) ⇌ CN=Cc1ncnc(S)n1 + O (water)	imine formation with methylamine	-33.4	-28.2
C#CCS(=O)(=O)NCC#N + ClCl (chlorine) ⇌ C#CC(Cl)S(=O)(=O)NCC#N + Cl (hydrogen chloride)	chlorination of a saturated carbon	-91.6	-87.0
C#CCS(=O)(=O)NCC#N + ClCl (chlorine) ⇌ C#CCS(=O)(=O)NC(Cl)C#N + Cl (hydrogen chloride)	chlorination of a saturated carbon	-102.9	-98.9